## Calculated conformers (gas phase, atoms numbered as in the SMILES, hydrogens last, ±0.004 eV)

### CO[C@H]1C[C@H](/C=C/Br)[C@H](OC)C1

conformer: shape, energy above the lowest (eV)
1: C1-O2-C3-C4 79°; C4-C5-C6-C7 119°; C5-C9-O10-C11 167°, 0.000
2: C1-O2-C3-C4 171°; C4-C5-C6-C7 120°; C5-C9-O10-C11 168°, 0.012
3: C1-O2-C3-C4 80°; C4-C5-C6-C7 123°; C5-C9-O10-C11 99°, 0.032
4: C1-O2-C3-C4 168°; C4-C5-C6-C7 121°; C5-C9-O10-C11 97°, 0.035
5: C1-O2-C3-C4 79°; C4-C5-C6-C7 7°; C5-C9-O10-C11 168°, 0.051

### CO[C@H]1C[C@H](/C=C/Br)[C@@H](OC)C1

1: C1-O2-C3-C4 170°; C4-C5-C6-C7 127°; C5-C9-O10-C11 -170°, 0.000
2: C1-O2-C3-C4 171°; C4-C5-C6-C7 7°; C5-C9-O10-C11 -172°, 0.003
3: C1-O2-C3-C4 79°; C4-C5-C6-C7 7°; C5-C9-O10-C11 -172°, 0.007
4: C1-O2-C3-C4 174°; C4-C5-C6-C7 118°; C5-C9-O10-C11 -72°, 0.060